Starfish cut from silver, Ag38, computed:

Root-mean-square spreads of the atoms along three axes (Å): as cut 5.0 × 4.5 × 1.3, relaxed 2.9 × 2.4 × 1.9

Energy released: 24.4 eV, error not measured